## Bonds broken and formed (calculated, isolated molecules, 298.15 K, bond dissociation enthalpies in kJ/mol, ±2 kJ/mol)

N#CC=CC(S)C=O + S → N#CC=CS + O=CCS
Broken: C-C in N#CC=CC(S)C=O 350.4, S-H in S 380.5
Formed: C-S in N#CC=CS 382.0, C-H in O=CCS 337.4
ΔH = 730.9 - 719.4 = 11.5 kJ/mol

NC=CC(C=O)C(=O)O + OO → NC=CC(C(=O)O)C(=O)O + O
Broken: C-H in NC=CC(C=O)C(=O)O 381.6, O-O in OO 209.5
Formed: C-O in NC=CC(C(=O)O)C(=O)O 453.2, H-O in O 496.4
ΔH = 591.1 - 949.6 = -358.5 kJ/mol